# Enthalpies of isomers (calculated, isolated molecules, 298.15 K)

## C7H8N2OSi (±2 kJ/mol)

isomer: enthalpy above the lowest of these (kJ/mol)
- N#CCO[SiH2]c1ccncc1: 0
- [SiH3]c1cc(-c2ccco2)n[nH]1: 138

## C11H14FN (±1 kJ/mol)

- C/N=C(/CCF)c1ccc(C)cc1: 0
- C/N=C(\CCF)c1ccc(C)cc1: 1

## C5H10BrNO (±0.8 kJ/mol)

- CN(C)C/C(O)=C/Br: 0
- CN(C)C/C(O)=C\Br: 3

## C16H14N6O (±4 kJ/mol)

- O=C(Nc1ccc2cncnc2n1)c1ccnc2c1CNCC2: 0
- NC(=O)c1nncc(C/C=C\C=C\n2cnc3ccccc32)n1: 168
- C(=N\c1cnc[nH]1)/[C@@H](Oc1nccc2c1CN2)c1cccnc1: 281

## C7H11NO2 (±1.9 kJ/mol)

- C=CCC/C(O)=C/C(N)=O: 0
- C=CCNC(=O)CC(C)=O: 22
- C=CCO[C@@H](C=C)C(N)=O: 115
- COc1ccc(N(C)C)o1: 157
- C#CCCOCNC(C)=O: 165
- CC#CCOC(=N)COC: 254

## C3H3ClFNO (±1.4 kJ/mol)

- O=C(CCl)/N=C/F: 0
- N#C[C@@](O)(Cl)CF: 27

## C8H13P (±0.8 kJ/mol)

- C=C/C=C/C=C/P(C)C: 0
- C=C/C=C/C=C\P(C)C: 3
- C=C/C=C\C=C\P(C)C: 6
- C=C/C=C\C=C/P(C)C: 11

## C4H5N3O (±0.8 kJ/mol)

- [N-]=[N+]=N/C=C\[C@@H]1CO1: 0
- [N-]=[N+]=N/C=C/[C@@H]1CO1: 0